# Reaction enthalpies from bond strengths, computed (gas phase, 298.15 K, bond dissociation enthalpies in kJ/mol, from a machine-learned potential, ±2 kJ/mol)

CCCCC(C)OC + OO (hydrogen peroxide) → O (water) + COC(C)CCC(C)O
Broken: H-C in CCCCC(C)OC 413.3, O-O in OO (hydrogen peroxide) 209.5
Formed: H-O in O (water) 496.4, C-O in COC(C)CCC(C)O 406.2
ΔH = 622.8 - 902.6 = -279.8 kJ/mol